Calculated geometry (isolated molecules, Å, at the energy minimum)

**C#C[C@H]1c2cn[nH]c2C[C@@H]1Br, C8H7BrN2**

18
C8H7BrN2
H -1.712 -0.048 1.364
C 1.444 -0.186 1.756
C -1.444 -2.818 -0.232
H 0.099 1.916 -1.791
Br -2.004 2.358 0.016
H 2.991 1.317 -0.437
C 0.404 0.003 0.827
N 2.580 0.340 1.301
C -1.264 -1.683 0.133
H 0.195 0.188 -2.160
H -1.598 -3.822 -0.540
C 0.977 0.665 -0.222
H 1.436 -0.662 2.720
H -2.077 0.291 -1.331
C 0.048 0.919 -1.361
C -1.308 0.665 -0.665
N 2.274 0.848 0.083
C -1.042 -0.292 0.541

Rotational constants (GHz): 1.105, 0.636, 0.475

**C#C[C@H]1c2ncnnc2[C@H](NC#N)O[C@H]1S, C9H7N5OS**

23
C9H7N5OS
C -0.255 1.631 -0.264
H -3.079 -2.072 1.973
H 0.672 -0.169 -1.875
H -0.235 2.504 0.384
H -0.526 2.851 -1.939
N -2.246 0.845 0.858
C -1.041 0.527 0.398
S 2.972 -0.195 -1.572
N -1.242 -1.712 1.096
C -0.518 -0.758 0.533
C 1.780 -1.106 1.210
N -1.846 0.271 -2.999
C 2.504 -1.106 2.173
C -2.449 -1.325 1.514
H 0.863 -2.062 -0.414
C 1.292 -0.029 -0.985
N -2.971 -0.101 1.438
O 1.098 1.276 -0.443
H 3.527 -0.221 -0.353
C 0.880 -1.078 0.057
N -0.920 2.038 -1.491
C -1.402 1.104 -2.323
H 3.141 -1.115 3.022

Rotational constants (GHz): 0.676, 0.483, 0.339

**C#C[C@H]1c2ncnnc2[C@@H](NC#N)O[C@@H]1S, C9H7N5OS**

23
C9H7N5OS
C 1.249 -0.651 -3.192
N 1.334 -0.096 -1.966
N 1.143 -1.182 -4.217
C -0.815 -2.017 2.984
H 0.026 -1.617 -0.405
C 0.160 0.663 -1.521
H -0.090 1.459 -2.224
H 1.213 2.875 3.019
C -0.936 -1.102 -0.410
N 0.083 1.382 2.140
O -0.971 -0.155 -1.472
C -1.140 -0.365 0.922
S -2.265 -2.283 -0.655
C -0.170 0.797 0.983
N 1.685 2.765 1.033
H -2.154 0.048 0.921
C -0.974 -1.255 2.066
N 1.407 2.189 -0.133
H 2.207 0.382 -1.789
C 0.992 2.361 2.095
H -0.685 -2.686 3.798
H -1.775 -2.758 -1.806
C 0.477 1.247 -0.171

Rotational constants (GHz): 0.577, 0.488, 0.290